# Bond lengths and angles, calculated (gas phase, atoms numbered as in the SMILES, hydrogens last)

## CC(=O)ON[C@H](C(=O)O)c1ccc(Cl)cc1

bond: length (Å)
- C1-C2: 1.497
- C2=O3: 1.202
- C2-O4: 1.353
- O4-N5: 1.445
- N5-C6: 1.455
- C6-C7: 1.521
- C7=O8: 1.202
- C7-O9: 1.343
- C6-C10: 1.511
- C10:C11: 1.395
- C11:C12: 1.389
- C12:C13: 1.389
- C13-Cl14: 1.730
- C13:C15: 1.388
- C15:C16: 1.389
- C16:C10: 1.391
- C1-H17: 1.086
- C1-H18: 1.089
- C1-H19: 1.084
- N5-H20: 1.023
- C6-H21: 1.088
- O9-H22: 0.966
- C11-H23: 1.083
- C12-H24: 1.080
- C15-H25: 1.080
- C16-H26: 1.081

angle: value (degrees)
- C1-C2-O3: 126.4
- C1-C2-O4: 110.4
- O3-C2-O4: 123.2
- C2-O4-N5: 112.6
- O4-N5-C6: 105.6
- N5-C6-C7: 112.8
- N5-C6-C10: 107.8
- C7-C6-C10: 109.8
- C6-C7-O8: 124.8
- C6-C7-O9: 111.5
- O8-C7-O9: 123.7
- C6-C10-C11: 120.2
- C6-C10-C16: 120.3
- C11-C10-C16: 119.4

## CC(=O)ON[C@H](S)C(=O)O

bond: length (Å)
- C1-C2: 1.493
- C2=O3: 1.201
- C2-O4: 1.364
- O4-N5: 1.430
- N5-C6: 1.457
- C6-S7: 1.815
- C6-C8: 1.538
- C8=O9: 1.197
- C8-O10: 1.334
- C1-H11: 1.084
- C1-H12: 1.086
- C1-H13: 1.089
- N5-H14: 1.021
- C6-H15: 1.093
- S7-H16: 1.339
- O10-H17: 0.971

angle: value (degrees)
- C1-C2-O3: 127.3
- C1-C2-O4: 110.2
- O3-C2-O4: 122.5
- C2-O4-N5: 112.8
- O4-N5-C6: 108.1
- N5-C6-S7: 115.9
- N5-C6-C8: 108.8
- S7-C6-C8: 112.1
- C6-C8-O9: 123.9
- C6-C8-O10: 113.4
- O9-C8-O10: 122.6

## CC(C)(C)[C@H](N)C(=O)O

bond: length (Å)
- C1-C2: 1.528
- C2-C3: 1.527
- C2-C4: 1.527
- C2-C5: 1.551
- C5-N6: 1.456
- C5-C7: 1.519
- C7=O8: 1.205
- C7-O9: 1.348
- C1-H10: 1.090
- C1-H11: 1.090
- C1-H12: 1.089
- C3-H13: 1.088
- C3-H14: 1.091
- C3-H15: 1.091
- C4-H16: 1.091
- C4-H17: 1.090
- C4-H18: 1.091
- C5-H19: 1.091
- N6-H20: 1.011
- N6-H21: 1.013
- O9-H22: 0.966

angle: value (degrees)
- C1-C2-C3: 109.5
- C1-C2-C4: 109.5
- C1-C2-C5: 110.8
- C3-C2-C4: 109.1
- C3-C2-C5: 107.7
- C4-C2-C5: 110.2
- C2-C5-N6: 111.0
- C2-C5-C7: 111.0
- N6-C5-C7: 111.3
- C5-C7-O8: 124.8
- C5-C7-O9: 112.8
- O8-C7-O9: 122.4

## CC(C)(C)[C@H](NOc1ccccc1)C(=O)O

bond: length (Å)
- C1-C2: 1.528
- C2-C3: 1.528
- C2-C4: 1.529
- C2-C5: 1.548
- C5-N6: 1.459
- N6-O7: 1.438
- O7-C8: 1.373
- C8:C9: 1.394
- C9:C10: 1.386
- C10:C11: 1.393
- C11:C12: 1.388
- C12:C13: 1.394
- C5-C14: 1.518
- C14=O15: 1.204
- C14-O16: 1.344
- C13:C8: 1.389
- C1-H17: 1.090
- C1-H18: 1.090
- C1-H19: 1.090
- C3-H20: 1.088
- C3-H21: 1.091
- C3-H22: 1.090
- C4-H23: 1.090
- C4-H24: 1.090
- C4-H25: 1.089
- C5-H26: 1.090
- N6-H27: 1.016
- C9-H28: 1.081
- C10-H29: 1.081
- C11-H30: 1.080
- C12-H31: 1.081
- C13-H32: 1.077
- O16-H33: 0.966

angle: value (degrees)
- C1-C2-C3: 109.1
- C1-C2-C4: 109.5
- C1-C2-C5: 109.4
- C3-C2-C4: 109.5
- C3-C2-C5: 108.1
- C4-C2-C5: 111.3
- C2-C5-N6: 110.3
- C2-C5-C14: 112.2
- N6-C5-C14: 110.0
- C5-N6-O7: 106.2
- N6-O7-C8: 112.6
- O7-C8-C9: 114.7
- O7-C8-C13: 124.5
- C9-C8-C13: 120.8